**Geometry of C#CCc1ccc([Si](C)(C)C)o1, C10H14OSi (computed, gas phase, Å, at the energy minimum)**

Rotational constants (GHz): 2.033, 0.372, 0.349

26
C10H14OSi
C -2.5712 0.1648 4.8630
C -2.2141 0.6326 3.8123
C -1.7771 1.1926 2.5367
C -0.9795 0.2188 1.7365
C -0.5699 -1.0555 1.9473
C 0.1725 -1.4239 0.7802
C 0.1681 -0.3546 -0.0654
Si 0.9110 -0.0491 -1.7460
C 1.8848 -1.5785 -2.1806
C 2.0163 1.4500 -1.6534
C -0.4506 0.2494 -2.9851
O -0.5492 0.6674 0.5302
H -2.8889 -0.2430 5.7901
H -2.6483 1.5087 1.9594
H -1.1803 2.0890 2.7174
H -0.7745 -1.6457 2.8226
H 0.6534 -2.3684 0.5901
H 2.6673 -1.7688 -1.4453
H 1.2412 -2.4577 -2.2265
H 2.3624 -1.4648 -3.1547
H 2.4645 1.6674 -2.6241
H 1.4470 2.3268 -1.3427
H 2.8212 1.3010 -0.9331
H -1.0677 1.0967 -2.6837
H -1.0989 -0.6228 -3.0733
H -0.0394 0.4678 -3.9720